# Deprotonation enthalpies, calculated (isolated molecules, 298.15 K, ±0.02 eV)

## CC1CC(CO)OC1=O

ion formed: atom; deprotonation enthalpy (eV)
CC1CC(C[O-])OC1=O: O; 15.739
C[C-]1CC(CO)OC1=O: C; 15.801

## CC(=O)Nc1cccc(S(=O)(=O)NCF)c1

CC(=O)Nc1cccc(S(=O)(=O)[N-]CF)c1: N; 14.411
CC(=O)[N-]c1cccc(S(=O)(=O)NCF)c1: N; 14.600
[CH2-]C(=O)Nc1cccc(S(=O)(=O)NCF)c1: C; 15.587

## CSc1cccc(C(=O)CCl)c1

CSc1cccc(C(=O)[CH-]Cl)c1: C; 15.131

## OCCc1nnno1

[O-]CCc1nnno1: O; 15.678

## CCc1cccc(NCS(C)(=O)=O)c1

CCc1cccc([N-]CS(C)(=O)=O)c1: N; 15.119
CCc1cccc(N[CH-]S(C)(=O)=O)c1: C; 15.607
[CH2-]S(=O)(=O)CNc1cccc(CC)c1: C; 15.684

## CC(=O)NC1CC(C(N)=O)CCC1=O

CC(=O)[N-]C1CC(C(N)=O)CCC1=O: N; 15.026
CC(=O)N[C-]1CC(C(N)=O)CCC1=O: C; 15.234
CC(=O)NC1CC(C(N)=O)C[CH-]C1=O: C; 15.298
CC(=O)NC1CC(C([NH-])=O)CCC1=O: N; 15.384
[CH2-]C(=O)NC1CC(C(N)=O)CCC1=O: C; 15.701
CC(=O)NC1C[C-](C(N)=O)CCC1=O: C; 15.839